Computed reaction enthalpies from bond strengths (gas phase, 298.15 K, bond dissociation enthalpies in kJ/mol, ±2 kJ/mol)

CCCNCOC(C)=O + hydrogen fluoride (F) -> CC(=O)OCNCF + ethane (CC): ΔH 22.3 kJ/mol
  broken: C-C in CCCNCOC(C)=O 344.4, F-H in hydrogen fluoride (F) 570.3
  formed: C-F in CC(=O)OCNCF 469.6, C-H in ethane (CC) 422.8